Bonds broken and formed (computed, gas phase, 298.15 K, bond dissociation enthalpies in kcal/mol, machine-learned potential, ±0.5 kcal/mol)

FC(F)c1ccnnc1 + C (methane) -> Cc1ccnnc1 + FCF: ΔH 2.7 kcal/mol
  broken: C-C in FC(F)c1ccnnc1 102.6, C-H in C (methane) 104.7
  formed: C-C in Cc1ccnnc1 103.0, C-H in FCF 101.6